Calculated electron affinities of radicals (gas phase, 298.15 K, ±2 kJ/mol):

radical: anion, electron affinity (kJ/mol)
[CH2]C(=O)OC(O)C(=O)Cc1ccc(F)cc1: [CH2-]C(=O)OC(O)C(=O)Cc1ccc(F)cc1, 257
CC(=O)O[C](O)C(=O)Cc1ccc(F)cc1: CC(=O)O[C-](O)C(=O)Cc1ccc(F)cc1, 169
CC(=O)OC(O)C(=O)[CH]c1ccc(F)cc1: CC(=O)OC(O)C(=O)[CH-]c1ccc(F)cc1, 266
[C]#CC1CCCCC1=O: [C-]#CC1CCCCC1=O, 318
C#C[C]1CCCCC1=O: C#C[C-]1CCCCC1=O, 186
C#CC1CCC[CH]C1=O: C#CC1CCC[CH-]C1=O, 171